Conformers, computed (gas phase, atoms numbered as in the SMILES, hydrogens last, ±0.004 eV)

**N#C[C@H](Oc1cn[nH]c1)[C@@H]1CNC[C@H](OC(F)(F)F)C1**

conformer: shape | relative energy (eV)
- 1: C2-C3-O4-C5 71°; C3-O4-C5-C6 168°; C2-C3-C10-C11 -57°; C13-C14-O15-C16 133°; C14-O15-C16-F17 57°; C3 on C10 equatorial; O15 on C14 equatorial | 0.000
- 2: C2-C3-O4-C5 73°; C3-O4-C5-C6 -9°; C2-C3-C10-C11 -58°; C13-C14-O15-C16 107°; C14-O15-C16-F17 -177°; C3 on C10 equatorial; O15 on C14 equatorial | 0.023
- 3: C2-C3-O4-C5 74°; C3-O4-C5-C6 -10°; C2-C3-C10-C11 -57°; C13-C14-O15-C16 133°; C14-O15-C16-F17 178°; C3 on C10 equatorial; O15 on C14 equatorial | 0.024
- 4: C2-C3-O4-C5 69°; C3-O4-C5-C6 173°; C2-C3-C10-C11 61°; C13-C14-O15-C16 172°; C14-O15-C16-F17 -44°; C3 on C10 equatorial; O15 on C14 equatorial | 0.026
- 5: C2-C3-O4-C5 161°; C3-O4-C5-C6 -7°; C2-C3-C10-C11 59°; C13-C14-O15-C16 133°; C14-O15-C16-F17 -63°; C3 on C10 equatorial; O15 on C14 equatorial | 0.071

**N#C[C@H](Oc1cn[nH]c1)[C@@H]1CNC[C@@H](OC(F)(F)F)C1**

- 1: C2-C3-O4-C5 70°; C3-O4-C5-C6 170°; C2-C3-C10-C11 -58°; C13-C14-O15-C16 -107°; C14-O15-C16-F17 -63°; C3 on C10 equatorial; O15 on C14 axial | 0.000
- 2: C2-C3-O4-C5 70°; C3-O4-C5-C6 171°; C2-C3-C10-C11 -174°; C13-C14-O15-C16 -102°; C14-O15-C16-F17 177°; C3 on C10 equatorial; O15 on C14 axial | 0.037
- 3: C2-C3-O4-C5 159°; C3-O4-C5-C6 -3°; C2-C3-C10-C11 62°; C13-C14-O15-C16 -136°; C14-O15-C16-F17 -178°; C3 on C10 equatorial; O15 on C14 axial | 0.052
- 4: C2-C3-O4-C5 71°; C3-O4-C5-C6 168°; C2-C3-C10-C11 -57°; C13-C14-O15-C16 -133°; C14-O15-C16-F17 -177°; C3 on C10 equatorial; O15 on C14 axial | 0.055
- 5: C2-C3-O4-C5 165°; C3-O4-C5-C6 -12°; C2-C3-C10-C11 61°; C13-C14-O15-C16 -175°; C14-O15-C16-F17 162°; C3 on C10 equatorial; O15 on C14 axial | 0.057

**CO[C@H]1C[C@H]1C1CC1**

- 1: C1-O2-C3-C4 -154°; C4-C5-C6-C7 -178° | 0.000
- 2: C1-O2-C3-C4 -152°; C4-C5-C6-C7 18° | 0.022
- 3: C1-O2-C3-C4 81°; C4-C5-C6-C7 -177° | 0.026
- 4: C1-O2-C3-C4 82°; C4-C5-C6-C7 1° | 0.046